Geometry, computed (gas phase, Å, at the energy minimum)

C[C@H](C1CCCCCC1)[C@H]1C[C@@H]2[C@@H]3CCCC[C@@H]3O[C@H]2N1, C19H33NO

54
C[C@H](C1CCCCCC1)[C@H]1C[C@@H]2[C@@H]3CCCC[C@@H]3O[C@H]2N1
H 3.4747 1.0872 -2.6686
C 2.4219 0.9399 -2.9084
C 0.7576 -0.2460 0.4071
C -4.2540 -1.4031 3.0653
O -0.8209 -2.8584 2.3692
C -0.7694 -0.1341 0.0496
H -2.6459 -1.9478 4.3875
H -1.2171 0.7244 0.5514
H 2.7543 4.6485 -3.2073
H 2.8627 2.2327 -4.5917
C -0.4256 -1.6368 1.7954
H 0.9985 2.7194 -0.3929
C -3.3171 -0.8047 2.0224
C -2.1677 -3.1335 1.8933
H -3.9156 -4.0898 2.6276
C 1.6807 -0.2736 -0.8110
H -4.1479 -2.7981 4.7170
C 1.2301 3.1645 -3.5438
H 1.3372 1.3930 -4.7160
C 1.9255 2.2866 -0.7805
H 3.6685 2.9517 -1.8455
C 2.0165 4.0928 -2.6232
H -3.8501 -0.0965 1.3852
H 0.5452 1.1140 -1.9452
H -2.0840 -3.9469 1.1665
C -1.2981 -1.4494 0.5863
H -0.9239 -0.0182 -1.0210
C -3.5093 -2.4251 3.9156
H 2.4981 1.9786 0.0964
H -2.4878 -4.3222 3.6272
H 3.7665 -0.6771 -1.2658
H 0.9048 3.7286 -4.4204
N 0.8910 -1.5058 1.2116
H 3.5235 0.1248 0.2839
C -2.6535 -1.8630 1.1386
H -4.6653 -0.6077 3.6882
H 1.3183 -1.0840 -1.4547
H -0.5950 -0.8418 2.5407
C 1.9862 1.9240 -4.0164
H 3.0263 4.1213 -0.7309
H -2.5520 -0.2295 2.5491
H 1.3275 4.8351 -2.2124
C 2.7351 3.3801 -1.4780
H -3.3522 -2.1755 0.3597
C 1.5870 1.0312 -1.6288
H 2.3485 -0.0778 -3.2992
C 3.1092 -0.6188 -0.3999
H -0.9775 -2.2367 -0.1026
C -3.0407 -3.5833 3.0464
H 3.1293 -1.5858 0.0985
H -5.1007 -1.8926 2.5736
H 1.6030 -1.3811 1.9197
H 0.3147 2.8523 -3.0374
H 1.0286 0.6141 1.0289

Rotational constants (GHz): 0.762, 0.127, 0.119

C[C@H](C1CCCCCC1)[C@@H]1C[C@H]2[C@H]3CCCC[C@@H]3O[C@@H]2N1, C19H33NO

54
C[C@H](C1CCCCCC1)[C@@H]1C[C@H]2[C@H]3CCCC[C@@H]3O[C@@H]2N1
H 1.1443 -2.0067 -2.1297
C -4.1051 -1.8175 -0.2965
H 4.0234 5.7075 2.0650
C -1.5634 -1.9688 0.0978
C 1.5290 0.3416 -0.8552
H 4.4215 2.3769 -0.6315
H 5.0374 3.6141 1.3620
H -2.5808 -1.6649 -1.7975
C -2.7033 -1.3943 -0.7449
H 0.5608 -1.9188 0.2933
H 1.3879 3.9753 0.3782
C 0.0125 -0.0771 -0.6124
C -1.6541 -3.4876 0.3559
H -1.9930 -5.3697 -0.6021
H -2.6254 -0.3082 -0.6891
H 5.0532 4.7331 0.0144
C 4.3957 4.1298 0.6421
C 3.6856 3.0575 -0.2011
H -0.5751 0.2573 -1.4702
H -0.6390 -3.8650 0.5041
H -4.2912 -5.2103 -1.1011
H -4.1054 -4.5818 0.5219
C 1.7965 1.1701 0.3887
C 0.1545 -2.2856 -1.7708
C 1.7089 3.3816 1.2481
H 2.1750 -0.5302 -0.9390
H 1.6404 5.0447 2.6211
H 1.6216 0.9235 -1.7726
N -0.4976 0.6826 0.5759
C -4.6034 -3.1018 -0.9535
O 0.5522 2.6521 1.6853
H -2.1678 -3.6552 1.3058
C 2.7307 2.3395 0.7350
H -0.3090 0.1294 1.4088
C 3.4417 5.0612 1.4071
H 2.9405 5.7174 0.6903
H -2.1068 -4.0210 -1.7074
C 0.4285 1.7879 0.5763
H -4.8048 -1.0182 -0.5471
H -0.5632 -2.0177 -2.5465
H -5.6688 -3.2216 -0.7447
C -0.1729 -1.5849 -0.4534
C -3.8817 -4.3745 -0.5293
H 1.8888 0.4594 1.2160
H -4.5131 -2.9862 -2.0383
H 0.1398 -3.3682 -1.6572
C 2.3565 4.3288 2.2176
H -1.6505 -1.4873 1.0753
H 3.3278 2.0225 1.5945
H -4.1334 -1.9161 0.7935
H 2.7929 3.7762 3.0521
C -2.3632 -4.3465 -0.6964
H 3.1417 3.5177 -1.0307
H 0.1823 2.3979 -0.3077

Rotational constants (GHz): 0.981, 0.115, 0.109

C[C@H](C1CCCCCC1)[C@@H]1C[C@H]2[C@@H]3CCCC[C@H]3O[C@H]2N1, C19H33NO

54
C[C@H](C1CCCCCC1)[C@@H]1C[C@H]2[C@@H]3CCCC[C@H]3O[C@H]2N1
H -0.8256 -0.9090 -2.6236
H -0.9309 -3.9278 0.8376
H 1.3168 1.0082 -4.0884
O -2.1351 -2.3732 1.4358
H 0.5030 -2.0348 4.3641
C 1.5901 3.8170 -2.2786
H -0.9215 -0.3160 -0.2015
H -0.7001 -0.3473 2.1370
H -3.6577 -1.8131 3.6893
H 1.2304 -1.3841 -3.7509
H 2.6782 2.1167 -3.0266
H -0.2782 -0.1470 5.7821
C -0.0223 2.7216 -3.9633
H -2.9452 -0.3437 3.0207
H 1.3153 -0.3714 0.7643
C 1.2107 -1.4982 -2.6678
H -0.6416 1.2926 -1.8000
C -0.4286 -1.3201 2.5662
H -0.2130 4.6626 -3.0764
H -2.7438 -0.3324 5.5083
H 2.1697 4.4218 -2.9805
C 2.3101 2.4858 -2.0684
H 1.1229 1.7545 -0.4296
H 1.7026 -1.8567 -0.1159
C 0.1582 3.6777 -2.7856
H 2.1542 0.5664 -1.1790
H -1.5199 -3.0116 3.2977
C -0.7087 -0.2881 4.7898
H -0.3689 0.6120 -4.2433
C -1.7291 -2.0720 2.7593
C 1.4767 1.3925 -1.3992
C -2.0788 -0.9623 4.9167
H -1.7772 -2.4285 -1.0396
H 0.5612 3.0826 -4.8140
C 0.2555 -1.0765 3.8967
C 0.2704 0.8487 -2.2107
H 3.2000 2.6607 -1.4599
H -0.4806 3.3529 -1.9620
C 0.9036 -1.2999 0.3729
H 1.0641 -2.5530 -2.4402
H -1.9631 -1.8992 5.4691
N -0.8703 -2.4064 -0.5921
C 0.0837 -0.6723 -2.0570
H 1.1911 -0.5281 3.7706
C -2.7221 -1.2690 3.5582
C 0.2563 -2.1428 1.4766
H 2.1890 -1.2028 -2.2883
C -0.9412 -2.8383 0.7699
H -1.0689 2.7759 -4.2697
H 1.5711 4.3715 -1.3371
H 0.9440 -2.8686 1.9110
H -0.8418 0.7087 4.3595
C 0.3301 1.2424 -3.6887
C -0.2446 -1.0788 -0.6154

Rotational constants (GHz): 0.541, 0.151, 0.136